Computed electron affinities of radicals (gas phase, 298.15 K, ±0.03 eV)

{"radical": "C=C[N]C(C=C)c1ccc(C#N)cc1", "anion": "C=C[N-]C(C=C)c1ccc(C#N)cc1", "electron_affinity_ev": 1.944}
{"radical": "N#C[C]1CC1C=Cc1ccc(C#N)cc1", "anion": "N#Cc1ccc(C=CC2C[C-]2C#N)cc1", "electron_affinity_ev": 2.399}
{"radical": "CC(C)c1ccc2c(C[NH])c[nH]c2c1", "anion": "CC(C)c1ccc2c(C[NH-])c[nH]c2c1", "electron_affinity_ev": 0.858}
{"radical": "CC(C)c1ccc2c(c1)[N]C=C2CN", "anion": "CC(C)c1ccc2c(CN)c[n-]c2c1", "electron_affinity_ev": 2.463}